Isomers (calculated, gas phase, 298.15 K):

**C18H28N4S (±4 kJ/mol)**

isomer: enthalpy above the lowest of these (kJ/mol)
c1cnc(CCN2CC[C@@H]3N[C@@H]4CCCS[C@H]4CC[C@H]3C2)cn1: 0
CN(c1nnccc1S)[C@@H]1CCC[C@@H]2C[C@H]3CCCC[C@@H]3N[C@@H]21: 21

**C10H14 (±0.8 kJ/mol)**

C=C/C=C/C=C/C1CCC1: 0
C=C/C=C/C=C\C1CCC1: 5
C=C/C=C\C=C\C1CCC1: 6
C=C/C=C\C=C/C1CCC1: 12

**C12H18F3O2PSi (±1.2 kJ/mol)**

C[P@@](COC(F)(F)F)[C@@H](O)[Si](C)(C)c1ccccc1: 0
C[P@@](COC(F)(F)F)[C@H](O)[Si](C)(C)c1ccccc1: 2

**C11H13ClN4O4 (±1.3 kJ/mol)**

C=C[C@@H]1CC[C@H](Cl)N[C@@]1(OC(=O)c1cn[nH]n1)C(=O)O: 0
C=C[C@@H]1CC[C@@H](Cl)N[C@@]1(OC(=O)c1cn[nH]n1)C(=O)O: 16
C=C[C@@H]1CC[C@H](Cl)N[C@]1(OC(=O)c1cn[nH]n1)C(=O)O: 22
C=C[C@@H]1CC[C@@H](Cl)N[C@]1(OC(=O)c1cn[nH]n1)C(=O)O: 25

**C6H6F2O3 (±0.9 kJ/mol)**

O=C[C@@H](/C=C\C(=O)O)C(F)F: 0
O=C[C@@H](/C=C/C(=O)O)C(F)F: 7

**C8H10S (±0.8 kJ/mol)**

CC/C=C/c1cccs1: 0
CC/C=C\c1cccs1: 10

**C8H10F2O (±0.9 kJ/mol)**

C=C/C=C\O[C@@H](C=C)C(F)F: 0
C=C/C=C/O[C@@H](C=C)C(F)F: 1

**C12H16OS (±1 kJ/mol)**

COc1ccc([C@@H]2CC[C@H](S)C2)cc1: 0
COc1ccc([C@@H]2CC[C@@H](S)C2)cc1: 0